## Reaction energies, computed (gas phase, 298.15 K, from a machine-learned potential, ±0.6 kcal/mol)

{"reaction": "CCCC=NCC#N + chlorine (ClCl) -> N#CCN=CCCCCl + hydrogen chloride (Cl)", "type": "chlorination of a saturated carbon", "reaction_enthalpy_kcal_per_mol": -27.8, "delta_g_kcal_per_mol": -27.2}
{"reaction": "CCCC=NCC#N + chlorine (ClCl) -> CCC(Cl)C=NCC#N + hydrogen chloride (Cl)", "type": "chlorination of a saturated carbon", "reaction_enthalpy_kcal_per_mol": -29.3, "delta_g_kcal_per_mol": -28.6}